Enthalpies of isomers (computed, isolated molecules, 298.15 K):

C10H14N4S (±0.7 kcal/mol)

isomer: relative enthalpy (kcal/mol)
c1nnc2c(n1)NCS[C@@H]1CCCC[C@@H]21: 0.0
c1nnnc2c1[C@@H]1CCNCCC[C@@H]1S2: 32.8
C(#C[C@@H]1CCCCCSC1)c1nnn[nH]1: 55.6
C#C[C@@H]1CCCN1CCCc1nnns1: 60.9

C6H10ClN (±0.18 kcal/mol)

C=CC[C@@H]1N[C@H]1CCl: 0.0
C=CC[C@@H]1N[C@@H]1CCl: 0.5

C13H14O3 (±0.3 kcal/mol)

CC(=O)C/C=C\c1cccc(OC(C)=O)c1: 0.0
CC(=O)C/C=C/c1cccc(OC(C)=O)c1: 1.3